**Enthalpies of homolysis (computed, isolated molecules, 298.15 K, some bonds left out, from a machine-learned potential, ±0.5 kcal/mol)**

**C#CCC(N=O)c1ccc(OC)cc1**

| bond | radicals formed | enthalpy of homolysis (kcal/mol) |
| --- | --- | --- |
| C-C | C#C[CH2] + COc1ccc([CH]N=O)cc1 | 43.3 |
| C-N | C#CC[CH]c1ccc(OC)cc1 + [N]=O | 28.3 |
| C-C | C#CC[CH]N=O + COc1cc[c]cc1 | 73.7 |
| C-O | C#CCC(N=O)c1cc[c]cc1 + C[O] | 102.3 |
| C-O | C#CCC(N=O)c1ccc([O])cc1 + [CH3] | 65.6 |
| C-H | [C]#CCC(N=O)c1ccc(OC)cc1 + [H] | 133.4 |
| C-H | C#C[CH]C(N=O)c1ccc(OC)cc1 + [H] | 88.1 |
| C-H | C#CC[C](N=O)c1ccc(OC)cc1 + [H] | 65.6 |
| C-H | C#CCC(N=O)c1[c]cc(OC)cc1 + [H] | 112.4 |
| C-H | C#CCC(N=O)c1c[c]c(OC)cc1 + [H] | 112.7 |
| C-H | C#CCC(N=O)c1ccc(O[CH2])cc1 + [H] | 97.8 |

**C#CCCC(CC=C)N=O**

| bond | radicals formed | enthalpy of homolysis (kcal/mol) |
| --- | --- | --- |
| C-C | [C]#C + [CH2]CC(CC=C)N=O | 125.3 |
| C-C | C#C[CH2] + [CH2]C(CC=C)N=O | 76.9 |
| C-C | C#CC[CH2] + C=CC[CH]N=O | 60.4 |
| C-C | C#CCC[CH]N=O + [CH2]C=C | 45.0 |
| C-N | C#CCC[CH]CC=C + [N]=O | 40.6 |
| C-H | [C]#CCCC(CC=C)N=O + [H] | 133.3 |
| C-H | C#C[CH]CC(CC=C)N=O + [H] | 89.1 |
| C-H | C#CCC[C](CC=C)N=O + [H] | 68.1 |
| C-H | C#CCCC([CH]C=C)N=O + [H] | 84.9 |
| C-H | C#CCCC(C[C]=C)N=O + [H] | 108.3 |
| C-H | [CH]=CCC(CCC#C)N=O + [H] | 111.1 |

**C#CCCC(N=O)P(C)C**

| bond | radicals formed | enthalpy of homolysis (kcal/mol) |
| --- | --- | --- |
| C-C | [C]#C + [CH2]CC(N=O)P(C)C | 125.7 |
| C-C | C#C[CH2] + [CH2]C(N=O)P(C)C | 77.5 |
| C-C | C#CC[CH2] + CP(C)[CH]N=O | 59.2 |
| C-N | C#CCC[CH]P(C)C + [N]=O | 37.0 |
| C-P | C#CCC[CH]N=O + C[P]C | 43.4 |
| C-P | C#CCCC(N=O)[P]C + [CH3] | 75.1 |
| C-H | [C]#CCCC(N=O)P(C)C + [H] | 133.2 |
| C-H | C#C[CH]CC(N=O)P(C)C + [H] | 89.4 |
| C-H | C#CC[CH]C(N=O)P(C)C + [H] | 98.6 |
| C-H | C#CCC[C](N=O)P(C)C + [H] | 69.2 |
| C-H | C#CCCC(N=O)P([CH2])C + [H] | 97.6 |

**C#CCCN=O**

| bond | radicals formed | enthalpy of homolysis (kcal/mol) |
| --- | --- | --- |
| C-C | [C]#C + [CH2]CN=O | 123.6 |
| C-C | C#C[CH2] + [CH2]N=O | 49.0 |
| C-N | C#CC[CH2] + [N]=O | 40.6 |
| C-H | [C]#CCCN=O + [H] | 133.5 |
| C-H | C#C[CH]CN=O + [H] | 89.5 |
| C-H | C#CC[CH]N=O + [H] | 70.3 |

**C=C(C)C(CN(C)C)N=O**

| bond | radicals formed | enthalpy of homolysis (kcal/mol) |
| --- | --- | --- |
| C-C | C=[C]C(CN(C)C)N=O + [CH3] | 98.9 |
| C-C | C=[C]C + CN(C)C[CH]N=O | 68.4 |
| C-C | C=C(C)[CH]N=O + [CH2]N(C)C | 46.5 |
| C-N | C=C(C)C(C[N]C)N=O + [CH3] | 78.8 |
| C-N | C=C(C)[CH]CN(C)C + [N]=O | 26.9 |
| C-H | [CH]=C(C)C(CN(C)C)N=O + [H] | 112.1 |
| C-H | [CH2]C(=C)C(CN(C)C)N=O + [H] | 89.9 |
| C-H | C=C(C)[C](CN(C)C)N=O + [H] | 65.8 |
| C-H | [CH2]N(C)CC(N=O)C(=C)C + [H] | 93.2 |

**C=C(C)C(CP(C)C)N=O**

| bond | radicals formed | enthalpy of homolysis (kcal/mol) |
| --- | --- | --- |
| C-C | C=[C]C(CP(C)C)N=O + [CH3] | 99.2 |
| C-C | C=[C]C + CP(C)C[CH]N=O | 66.4 |
| C-C | C=C(C)[CH]N=O + [CH2]P(C)C | 50.4 |
| C-P | C=C(C)C(C[P]C)N=O + [CH3] | 74.9 |
| C-N | C=C(C)[CH]CP(C)C + [N]=O | 26.0 |
| C-H | [CH]=C(C)C(CP(C)C)N=O + [H] | 112.3 |
| C-H | [CH2]C(=C)C(CP(C)C)N=O + [H] | 89.3 |
| C-H | C=C(C)[C](CP(C)C)N=O + [H] | 62.7 |
| C-H | C=C(C)C([CH]P(C)C)N=O + [H] | 93.4 |
| C-H | [CH2]P(C)CC(N=O)C(=C)C + [H] | 97.9 |

**C=C(C)C(Cc1ccc(C#N)cc1)N=O**

| bond | radicals formed | enthalpy of homolysis (kcal/mol) |
| --- | --- | --- |
| C-C | C=[C]C(Cc1ccc(C#N)cc1)N=O + [CH3] | 98.8 |
| C-C | C=[C]C + N#Cc1ccc(C[CH]N=O)cc1 | 68.2 |
| C-C | C=C(C)[CH]N=O + [CH2]c1ccc(C#N)cc1 | 41.9 |
| C-C | C=C(C)C(Cc1cc[c]cc1)N=O + [C]#N | 133.9 |
| C-N | C=C(C)[CH]Cc1ccc(C#N)cc1 + [N]=O | 27.2 |
| C-H | [CH]=C(C)C(Cc1ccc(C#N)cc1)N=O + [H] | 112.3 |
| C-H | [CH2]C(=C)C(Cc1ccc(C#N)cc1)N=O + [H] | 88.7 |
| C-H | C=C(C)[C](Cc1ccc(C#N)cc1)N=O + [H] | 66.6 |
| C-H | C=C(C)C([CH]c1ccc(C#N)cc1)N=O + [H] | 88.8 |
| C-H | C=C(C)C(Cc1[c]cc(C#N)cc1)N=O + [H] | 113.0 |
| C-H | C=C(C)C(Cc1c[c]c(C#N)cc1)N=O + [H] | 114.5 |

**C=C(C)CC(N=O)NC(C)=O**

| bond | radicals formed | enthalpy of homolysis (kcal/mol) |
| --- | --- | --- |
| C-C | C=[C]CC(N=O)NC(C)=O + [CH3] | 100.1 |
| C-C | [CH2]C(=C)C + CC(=O)N[CH]N=O | 47.3 |
| C-N | C=C(C)C[CH]NC(C)=O + [N]=O | 34.6 |
| C-N | C=C(C)C[CH]N=O + CC([NH])=O | 67.2 |
| C-N | C=C(C)CC([NH])N=O + C[C]=O | 97.2 |
| C-C | C=C(C)CC(N=O)N[C]=O + [CH3] | 89.7 |
| C-H | [CH]=C(C)CC(N=O)NC(C)=O + [H] | 112.1 |
| C-H | [CH2]C(=C)CC(N=O)NC(C)=O + [H] | 88.4 |
| C-H | C=C(C)[CH]C(N=O)NC(C)=O + [H] | 89.0 |
| C-H | C=C(C)C[C](N=O)NC(C)=O + [H] | 71.0 |
| C-H | [CH2]C(=O)NC(CC(=C)C)N=O + [H] | 98.5 |